Bond lengths and angles (calculated, isolated molecules, atoms numbered as in the SMILES, hydrogens last):

C[C@H]1O[C@@]2(F)SCC[C@]2([C@@H](O)c2ccccc2)S1

| bond | length (Å) |
| --- | --- |
| C1-C2 | 1.503 |
| C2-O3 | 1.445 |
| O3-C4 | 1.370 |
| C4-F5 | 1.393 |
| C4-S6 | 1.790 |
| S6-C7 | 1.849 |
| C7-C8 | 1.554 |
| C8-C9 | 1.524 |
| C9-C10 | 1.564 |
| C10-O11 | 1.410 |
| C10-C12 | 1.507 |
| C12:C13 | 1.394 |
| C13:C14 | 1.390 |
| C14:C15 | 1.391 |
| C15:C16 | 1.390 |
| C16:C17 | 1.391 |
| C9-S18 | 1.811 |
| S18-C2 | 1.863 |
| C9-C4 | 1.535 |
| C17:C12 | 1.394 |

| angle | value (degrees) |
| --- | --- |
| C1-C2-O3 | 109.3 |
| C1-C2-S18 | 113.5 |
| O3-C2-S18 | 107.5 |
| C2-O3-C4 | 106.6 |
| O3-C4-F5 | 107.4 |
| O3-C4-S6 | 118.3 |
| O3-C4-C9 | 109.0 |
| F5-C4-S6 | 106.9 |
| F5-C4-C9 | 108.7 |
| S6-C4-C9 | 106.2 |
| C4-S6-C7 | 88.6 |
| S6-C7-C8 | 109.6 |
| C7-C8-C9 | 105.4 |
| C8-C9-C10 | 109.6 |

Fc1n[nH]cc1C(F)(F)F

| bond | length (Å) |
| --- | --- |
| F1-C2 | 1.315 |
| C2:N3 | 1.310 |
| N3:N4 | 1.350 |
| N4:C5 | 1.344 |
| C5:C6 | 1.377 |
| C6-C7 | 1.480 |
| C7-F8 | 1.339 |
| C7-F9 | 1.337 |
| C7-F10 | 1.337 |
| C6:C2 | 1.407 |

| angle | value (degrees) |
| --- | --- |
| F1-C2-N3 | 120.5 |
| F1-C2-C6 | 126.1 |
| N3-C2-C6 | 113.4 |
| C2-N3-N4 | 103.2 |
| N3-N4-C5 | 113.6 |
| N4-C5-C6 | 106.3 |
| C5-C6-C7 | 127.6 |
| C5-C6-C2 | 103.6 |
| C7-C6-C2 | 128.8 |
| C6-C7-F8 | 110.6 |
| C6-C7-F9 | 112.1 |
| C6-C7-F10 | 112.2 |
| F8-C7-F9 | 107.5 |
| F8-C7-F10 | 107.4 |

C=C(C)N(C(=O)O)C(=O)O

| bond | length (Å) |
| --- | --- |
| C1=C2 | 1.327 |
| C2-C3 | 1.491 |
| C2-N4 | 1.450 |
| N4-C5 | 1.366 |
| C5=O6 | 1.220 |
| C5-O7 | 1.335 |
| N4-C8 | 1.430 |
| C8=O9 | 1.196 |
| C8-O10 | 1.319 |

| angle | value (degrees) |
| --- | --- |
| C1-C2-C3 | 126.4 |
| C1-C2-N4 | 118.6 |
| C3-C2-N4 | 115.0 |
| C2-N4-C5 | 120.9 |
| C2-N4-C8 | 115.9 |
| C5-N4-C8 | 123.0 |
| N4-C5-O6 | 125.3 |
| N4-C5-O7 | 112.6 |
| O6-C5-O7 | 122.2 |
| N4-C8-O9 | 119.7 |
| N4-C8-O10 | 116.0 |
| O9-C8-O10 | 124.3 |

NC(=O)c1cncc(C2CC2)c1

| bond | length (Å) |
| --- | --- |
| N1-C2 | 1.363 |
| C2=O3 | 1.217 |
| C2-C4 | 1.495 |
| C4:C5 | 1.393 |
| C5:N6 | 1.333 |
| N6:C7 | 1.333 |
| C7:C8 | 1.397 |
| C8-C9 | 1.479 |
| C9-C10 | 1.509 |
| C10-C11 | 1.495 |
| C8:C12 | 1.390 |
| C12:C4 | 1.389 |
| C11-C9 | 1.509 |

| angle | value (degrees) |
| --- | --- |
| N1-C2-O3 | 122.3 |
| N1-C2-C4 | 116.1 |
| O3-C2-C4 | 121.6 |
| C2-C4-C5 | 123.5 |
| C2-C4-C12 | 118.0 |
| C5-C4-C12 | 118.5 |
| C4-C5-N6 | 123.2 |
| C5-N6-C7 | 117.2 |
| N6-C7-C8 | 124.7 |
| C7-C8-C9 | 120.0 |
| C7-C8-C12 | 116.9 |
| C9-C8-C12 | 123.1 |
| C8-C9-C10 | 120.1 |
| C8-C9-C11 | 120.1 |

NCc1ccc2nc(C(=O)O)[nH]c2c1

| bond | length (Å) |
| --- | --- |
| N1-C2 | 1.459 |
| C2-C3 | 1.510 |
| C3:C4 | 1.413 |
| C4:C5 | 1.381 |
| C5:C6 | 1.398 |
| C6:N7 | 1.383 |
| N7:C8 | 1.310 |
| C8-C9 | 1.479 |
| C9=O10 | 1.202 |
| C9-O11 | 1.334 |
| C8:N12 | 1.358 |
| N12:C13 | 1.375 |
| C13:C14 | 1.394 |
| C14:C3 | 1.385 |
| C13:C6 | 1.406 |

| angle | value (degrees) |
| --- | --- |
| N1-C2-C3 | 111.8 |
| C2-C3-C4 | 118.8 |
| C2-C3-C14 | 120.6 |
| C4-C3-C14 | 120.6 |
| C3-C4-C5 | 122.3 |
| C4-C5-C6 | 117.5 |
| C5-C6-N7 | 130.1 |
| C5-C6-C13 | 119.8 |
| N7-C6-C13 | 110.1 |
| C6-N7-C8 | 104.3 |
| N7-C8-C9 | 123.9 |
| N7-C8-N12 | 114.1 |
| C9-C8-N12 | 122.1 |
| C8-C9-O10 | 122.7 |